# Proton affinities, calculated (isolated molecules, 298.15 K, ±0.5 kcal/mol)

## O=C(Nc1cccc(F)c1)c1cc(OC(F)(F)F)ccn1

ion formed: atom | proton affinity (kcal/mol)
O=C(Nc1cccc(F)c1)c1cc(OC(F)(F)F)cc[nH+]1: N | 215.8
[OH+]=C(Nc1cccc(F)c1)c1cc(OC(F)(F)F)ccn1: O | 210.5
O=C(Nc1cccc(F)c1)c1cc([OH+]C(F)(F)F)ccn1: O | 155.5

## CNC1CCNC([Si](C)(C)COC(F)(F)F)N1

CNC1CCNC([Si](C)(C)COC(F)(F)F)[NH2+]1: N | 238.8
CNC1CC[NH2+]C([Si](C)(C)COC(F)(F)F)N1: N | 237.0
C[NH2+]C1CCNC([Si](C)(C)COC(F)(F)F)N1: N | 230.5

## NCc1csc(S)n1

NCc1csc(S)[nH+]1: N | 224.5
[NH3+]Cc1csc(S)n1: N | 222.9
NCc1csc([SH2+])n1: S | 183.1

## O=C(C=CCF)CCc1ccccc1

[OH+]=C(C=CCF)CCc1ccccc1: O | 210.4

## O=CC(O)C(O)CO

O=CC(O)C(O)C[OH2+]: O | 199.6
O=CC([OH2+])C(O)CO: O | 198.4
O=CC(O)C([OH2+])CO: O | 194.8

## N#CCC(O)C(O)C[N+](=O)[O-]

[NH+]#CCC(O)C(O)C[N+](=O)[O-]: N | 188.9
N#CCC(O)C([OH2+])C[N+](=O)[O-]: O | 188.0
N#CCC([OH2+])C(O)C[N+](=O)[O-]: O | 188.0

## CC(C)CC(CN)=NO

CC(C)CC(C[NH3+])=NO: N | 222.8
CC(C)CC(CN)=[NH+]O: N | 222.4

## Sc1ccnc(S)n1

Sc1cc[nH+]c(S)n1: N | 217.0
Sc1ccnc(S)[nH+]1: N | 211.6
Sc1ccnc([SH2+])n1: S | 183.6
Sc1nccc([SH2+])n1: S | 178.1